# Bond lengths and angles, computed (gas phase, atoms numbered as in the SMILES, hydrogens last)

## N[C@@H]1NC[C@@H]2CCCC[C@]23COCC[C@@H]3[C@H]1C(F)(F)F

{"bond": "N1-C2", "length_angstrom": 1.454}
{"bond": "C2-N3", "length_angstrom": 1.453}
{"bond": "N3-C4", "length_angstrom": 1.458}
{"bond": "C4-C5", "length_angstrom": 1.522}
{"bond": "C5-C6", "length_angstrom": 1.528}
{"bond": "C6-C7", "length_angstrom": 1.531}
{"bond": "C7-C8", "length_angstrom": 1.533}
{"bond": "C8-C9", "length_angstrom": 1.523}
{"bond": "C9-C10", "length_angstrom": 1.555}
{"bond": "C10-C11", "length_angstrom": 1.533}
{"bond": "C11-O12", "length_angstrom": 1.417}
{"bond": "O12-C13", "length_angstrom": 1.413}
{"bond": "C13-C14", "length_angstrom": 1.518}
{"bond": "C14-C15", "length_angstrom": 1.547}
{"bond": "C15-C16", "length_angstrom": 1.562}
{"bond": "C16-C17", "length_angstrom": 1.531}
{"bond": "C17-F18", "length_angstrom": 1.338}
{"bond": "C17-F19", "length_angstrom": 1.344}
{"bond": "C17-F20", "length_angstrom": 1.346}
{"bond": "C16-C2", "length_angstrom": 1.554}
{"bond": "C10-C5", "length_angstrom": 1.547}
{"bond": "C15-C10", "length_angstrom": 1.558}

{"angle": "N1-C2-N3", "value_degrees": 106.6}
{"angle": "N1-C2-C16", "value_degrees": 113.7}
{"angle": "N3-C2-C16", "value_degrees": 108.7}
{"angle": "C2-N3-C4", "value_degrees": 113.5}
{"angle": "N3-C4-C5", "value_degrees": 112.9}
{"angle": "C4-C5-C6", "value_degrees": 109.3}
{"angle": "C4-C5-C10", "value_degrees": 114.5}
{"angle": "C6-C5-C10", "value_degrees": 111.3}
{"angle": "C5-C6-C7", "value_degrees": 110.9}
{"angle": "C6-C7-C8", "value_degrees": 110.5}
{"angle": "C7-C8-C9", "value_degrees": 110.2}
{"angle": "C8-C9-C10", "value_degrees": 112.4}
{"angle": "C9-C10-C11", "value_degrees": 107.6}
{"angle": "C9-C10-C5", "value_degrees": 108.0}

## N[C@@H]1NC[C@@H]2CCCC[C@]23COCC[C@H]3[C@@H]1C(F)(F)F

{"bond": "N1-C2", "length_angstrom": 1.456}
{"bond": "C2-N3", "length_angstrom": 1.452}
{"bond": "N3-C4", "length_angstrom": 1.464}
{"bond": "C4-C5", "length_angstrom": 1.536}
{"bond": "C5-C6", "length_angstrom": 1.528}
{"bond": "C6-C7", "length_angstrom": 1.528}
{"bond": "C7-C8", "length_angstrom": 1.527}
{"bond": "C8-C9", "length_angstrom": 1.531}
{"bond": "C9-C10", "length_angstrom": 1.537}
{"bond": "C10-C11", "length_angstrom": 1.537}
{"bond": "C11-O12", "length_angstrom": 1.416}
{"bond": "O12-C13", "length_angstrom": 1.416}
{"bond": "C13-C14", "length_angstrom": 1.521}
{"bond": "C14-C15", "length_angstrom": 1.532}
{"bond": "C15-C16", "length_angstrom": 1.543}
{"bond": "C16-C17", "length_angstrom": 1.513}
{"bond": "C17-F18", "length_angstrom": 1.346}
{"bond": "C17-F19", "length_angstrom": 1.338}
{"bond": "C17-F20", "length_angstrom": 1.344}
{"bond": "C16-C2", "length_angstrom": 1.562}
{"bond": "C10-C5", "length_angstrom": 1.543}
{"bond": "C15-C10", "length_angstrom": 1.550}

{"angle": "N1-C2-N3", "value_degrees": 106.8}
{"angle": "N1-C2-C16", "value_degrees": 110.1}
{"angle": "N3-C2-C16", "value_degrees": 115.6}
{"angle": "C2-N3-C4", "value_degrees": 118.8}
{"angle": "N3-C4-C5", "value_degrees": 113.9}
{"angle": "C4-C5-C6", "value_degrees": 114.8}
{"angle": "C4-C5-C10", "value_degrees": 114.9}
{"angle": "C6-C5-C10", "value_degrees": 111.4}
{"angle": "C5-C6-C7", "value_degrees": 109.4}
{"angle": "C6-C7-C8", "value_degrees": 112.6}
{"angle": "C7-C8-C9", "value_degrees": 113.0}
{"angle": "C8-C9-C10", "value_degrees": 112.0}
{"angle": "C9-C10-C11", "value_degrees": 109.1}
{"angle": "C9-C10-C5", "value_degrees": 106.6}